Calculated acidities (gas phase, 298.15 K, from a machine-learned potential, ±0.02 eV):

NCC#CCCN:

{"ion_formed": "[NH-]CC#CCCN", "atom": "N", "deprotonation_enthalpy_ev": 16.868}
{"ion_formed": "[NH-]CCC#CCN", "atom": "N", "deprotonation_enthalpy_ev": 16.976}

Oc1cnc(Cl)nc1:

{"ion_formed": "[O-]c1cnc(Cl)nc1", "atom": "O", "deprotonation_enthalpy_ev": 14.310}

N#CN1CCNCC1:

{"ion_formed": "N#CN1CC[N-]CC1", "atom": "N", "deprotonation_enthalpy_ev": 16.292}

C=C(O)CC(C)(C)C:

{"ion_formed": "C=C([O-])CC(C)(C)C", "atom": "O", "deprotonation_enthalpy_ev": 15.357}